## Conformers, calculated (isolated molecules, atoms numbered as in the SMILES, hydrogens last, from a machine-learned potential, ±0.1 kcal/mol)

### Fc1ccc(COCOCCl)cc1

conformer,shape,energy above the lowest (kcal/mol)
1,C4-C5-C6-O7 -39°; C5-C6-O7-C8 179°; C6-O7-C8-O9 69°; O7-C8-O9-C10 64°; C8-O9-C10-Cl11 73°,0.00
2,C4-C5-C6-O7 146°; C5-C6-O7-C8 178°; C6-O7-C8-O9 -70°; O7-C8-O9-C10 -64°; C8-O9-C10-Cl11 -72°,0.33
3,C4-C5-C6-O7 62°; C5-C6-O7-C8 69°; C6-O7-C8-O9 72°; O7-C8-O9-C10 -168°; C8-O9-C10-Cl11 76°,1.25
4,C4-C5-C6-O7 49°; C5-C6-O7-C8 66°; C6-O7-C8-O9 160°; O7-C8-O9-C10 -61°; C8-O9-C10-Cl11 -68°,1.78
5,C4-C5-C6-O7 -52°; C5-C6-O7-C8 -70°; C6-O7-C8-O9 168°; O7-C8-O9-C10 -63°; C8-O9-C10-Cl11 -69°,1.84

### N#CCCOCOCB(O)O

conformer,shape,energy above the lowest (kcal/mol)
1,C2-C3-C4-O5 -65°; C3-C4-O5-C6 170°; C4-O5-C6-O7 66°; O5-C6-O7-C8 67°; C6-O7-C8-B9 177°; hydrogen bond O10-H···O7 2.17 Å,0.00
2,C2-C3-C4-O5 -57°; C3-C4-O5-C6 -88°; C4-O5-C6-O7 71°; O5-C6-O7-C8 70°; C6-O7-C8-B9 178°; hydrogen bond O11-H···O7 2.16 Å,0.60
3,C2-C3-C4-O5 -65°; C3-C4-O5-C6 169°; C4-O5-C6-O7 66°; O5-C6-O7-C8 67°; C6-O7-C8-B9 178°; hydrogen bond O10-H···O7 2.17 Å,2.53

### N#CCCOCOCBr

conformer,shape,energy above the lowest (kcal/mol)
1,C2-C3-C4-O5 64°; C3-C4-O5-C6 -160°; C4-O5-C6-O7 69°; O5-C6-O7-C8 65°; C6-O7-C8-Br9 73°,0.00
2,C2-C3-C4-O5 66°; C3-C4-O5-C6 -171°; C4-O5-C6-O7 -69°; O5-C6-O7-C8 -66°; C6-O7-C8-Br9 -74°,1.10
3,C2-C3-C4-O5 178°; C3-C4-O5-C6 171°; C4-O5-C6-O7 -68°; O5-C6-O7-C8 -65°; C6-O7-C8-Br9 94°,1.51
4,C2-C3-C4-O5 -179°; C3-C4-O5-C6 -90°; C4-O5-C6-O7 -72°; O5-C6-O7-C8 -64°; C6-O7-C8-Br9 -72°,1.81
5,C2-C3-C4-O5 65°; C3-C4-O5-C6 -171°; C4-O5-C6-O7 -70°; O5-C6-O7-C8 175°; C6-O7-C8-Br9 -75°,2.98

### N#CCCOCOCCF

conformer,shape,energy above the lowest (kcal/mol)
1,C2-C3-C4-O5 65°; C3-C4-O5-C6 -159°; C4-O5-C6-O7 67°; O5-C6-O7-C8 68°; C6-O7-C8-C9 174°,0.00
2,C2-C3-C4-O5 -62°; C3-C4-O5-C6 -177°; C4-O5-C6-O7 -62°; O5-C6-O7-C8 -74°; C6-O7-C8-C9 84°,0.88
3,C2-C3-C4-O5 -64°; C3-C4-O5-C6 -179°; C4-O5-C6-O7 64°; O5-C6-O7-C8 78°; C6-O7-C8-C9 -66°,1.27
4,C2-C3-C4-O5 179°; C3-C4-O5-C6 177°; C4-O5-C6-O7 65°; O5-C6-O7-C8 66°; C6-O7-C8-C9 176°,1.69
5,C2-C3-C4-O5 176°; C3-C4-O5-C6 86°; C4-O5-C6-O7 -76°; O5-C6-O7-C8 -84°; C6-O7-C8-C9 72°,1.73

### N#CCCOCOCCN

conformer,shape,energy above the lowest (kcal/mol)
1,C2-C3-C4-O5 59°; C3-C4-O5-C6 85°; C4-O5-C6-O7 -72°; O5-C6-O7-C8 -94°; C6-O7-C8-C9 80°; hydrogen bond N10-H···O5 2.15 Å,0.00
2,C2-C3-C4-O5 -180°; C3-C4-O5-C6 -176°; C4-O5-C6-O7 -65°; O5-C6-O7-C8 -67°; C6-O7-C8-C9 -177°,0.82
3,C2-C3-C4-O5 -66°; C3-C4-O5-C6 171°; C4-O5-C6-O7 65°; O5-C6-O7-C8 71°; C6-O7-C8-C9 87°,1.02
4,C2-C3-C4-O5 62°; C3-C4-O5-C6 172°; C4-O5-C6-O7 -66°; O5-C6-O7-C8 -78°; C6-O7-C8-C9 72°,1.16
5,C2-C3-C4-O5 179°; C3-C4-O5-C6 -178°; C4-O5-C6-O7 -68°; O5-C6-O7-C8 178°; C6-O7-C8-C9 -178°,2.29

### N#CCOCOCB(O)O

conformer,shape,energy above the lowest (kcal/mol)
1,C2-C3-O4-C5 67°; C3-O4-C5-O6 63°; O4-C5-O6-C7 68°; C5-O6-C7-B8 179°; O6-C7-B8-O9 179°; hydrogen bond O10-H···O6 2.18 Å,0.00
2,C2-C3-O4-C5 -75°; C3-O4-C5-O6 67°; O4-C5-O6-C7 75°; C5-O6-C7-B8 -172°; O6-C7-B8-O9 -143°; hydrogen bond O10-H···N1 2.12 Å,0.17
3,C2-C3-O4-C5 67°; C3-O4-C5-O6 64°; O4-C5-O6-C7 69°; C5-O6-C7-B8 180°; O6-C7-B8-O9 179°; hydrogen bond O10-H···O6 2.17 Å,2.68
4,C2-C3-O4-C5 75°; C3-O4-C5-O6 -68°; O4-C5-O6-C7 -73°; C5-O6-C7-B8 173°; O6-C7-B8-O9 142°; hydrogen bond O10-H···N1 2.16 Å,3.42
5,C2-C3-O4-C5 180°; C3-O4-C5-O6 -66°; O4-C5-O6-C7 -67°; C5-O6-C7-B8 -177°; O6-C7-B8-O9 -178°; hydrogen bond O10-H···O6 2.18 Å,3.93